## Conformers of O=S(=O)(Nc1nncs1)[C@@]12C[C@@H]3CCCCC[C@@H]3C[C@H]1CCCO2 (calculated, gas phase, atoms numbered as in the SMILES, hydrogens last, ±0.004 eV)

conformer  shape                                                                                                                                                                                                                         relative energy (eV)
1          O1-S2-N4-C5 35°; S2-N4-C5-N6 146°; O1-S2-C10-C11 -49°; S2 on C10 axial; O24 on C10 equatorial; C13 on C12 equatorial; C17 on C18 axial; C21 on C20 equatorial; S2 on C10 axial; C11 on C10 equatorial; C19 on C20 equatorial  0.000
2          O1-S2-N4-C5 34°; S2-N4-C5-N6 144°; O1-S2-C10-C11 -51°; S2 on C10 axial; O24 on C10 equatorial; C13 on C12 equatorial; C17 on C18 axial; C21 on C20 equatorial; S2 on C10 axial; C11 on C10 equatorial; C19 on C20 equatorial  0.083
3          O1-S2-N4-C5 164°; S2-N4-C5-N6 146°; O1-S2-C10-C11 176°                                                                                                                                                                        0.105
4          O1-S2-N4-C5 -42°; S2-N4-C5-N6 -150°; O1-S2-C10-C11 178°                                                                                                                                                                       0.143
5          O1-S2-N4-C5 170°; S2-N4-C5-N6 147°; O1-S2-C10-C11 -94°                                                                                                                                                                        0.183